Enthalpies of homolysis, computed (isolated molecules, 298.15 K, some bonds left out, ±0.02 eV)

**Clc1cc(Cc2ccccc2)n[nH]1**

bond: radicals formed; enthalpy of homolysis (eV)
C-Cl: chlorine atom ([Cl]) + [c]1cc(Cc2ccccc2)n[nH]1; 4.358
C-C: Clc1c[c]n[nH]1 + benzyl radical ([CH2]c1ccccc1); 4.204
C-C: [CH2]c1cc(Cl)[nH]n1 + phenyl radical ([c]1ccccc1); 4.035
C-H: Clc1[c]c(Cc2ccccc2)n[nH]1 + hydrogen atom ([H]); 5.281
C-H: Clc1cc([CH]c2ccccc2)n[nH]1 + hydrogen atom ([H]); 3.622
C-H: Clc1cc(Cc2[c]cccc2)n[nH]1 + hydrogen atom ([H]); 4.886
C-H: Clc1cc(Cc2c[c]ccc2)n[nH]1 + hydrogen atom ([H]); 4.879
C-H: Clc1cc(Cc2cc[c]cc2)n[nH]1 + hydrogen atom ([H]); 4.896
N-H: ClC1=CC(Cc2ccccc2)=N[N]1 + hydrogen atom ([H]); 4.425

**O=C(O)C1=NOCC1**

C-O: O=[C]C1=NOCC1 + hydroxyl radical ([OH]); 4.750
C-C: O=[C]O + [C]1=NOCC1; 4.561
O-H: [O]C(=O)C1=NOCC1 + hydrogen atom ([H]); 4.854
C-H: O=C(O)C1=NO[CH]C1 + hydrogen atom ([H]); 4.092
C-H: O=C(O)C1=NOC[CH]1 + hydrogen atom ([H]); 3.662

**N#CN1CC(Cc2ccccc2)CC1=O**

C-N: [C]#N + O=C1CC(Cc2ccccc2)C[N]1; 5.075
C-C: N#CN1C[CH]CC1=O + benzyl radical ([CH2]c1ccccc1); 3.337
C-C: [CH2]C1CC(=O)N(C#N)C1 + phenyl radical ([c]1ccccc1); 4.503
C-H: N#CN1[CH]C(Cc2ccccc2)CC1=O + hydrogen atom ([H]); 4.164
C-H: N#CN1C[C](Cc2ccccc2)CC1=O + hydrogen atom ([H]); 4.208
C-H: N#CN1CC([CH]c2ccccc2)CC1=O + hydrogen atom ([H]); 3.949
C-H: N#CN1CC(Cc2[c]cccc2)CC1=O + hydrogen atom ([H]); 4.883
C-H: N#CN1CC(Cc2c[c]ccc2)CC1=O + hydrogen atom ([H]); 4.897
C-H: N#CN1CC(Cc2cc[c]cc2)CC1=O + hydrogen atom ([H]); 4.908
C-H: N#CN1CC(Cc2ccccc2)[CH]C1=O + hydrogen atom ([H]); 4.130

**CS(=O)(=O)C1CCCCC1C(F)(F)F**

C-S: methyl radical ([CH3]) + O=[S](=O)C1CCCCC1C(F)(F)F; 2.967
C-S: C[S](=O)=O + FC(F)(F)C1[CH]CCCC1; 2.882
C-C: CS(=O)(=O)C1[CH]CCCC1 + F[C](F)F; 4.122
C-F: CS(=O)(=O)C1CCCCC1[C](F)F + fluorine atom ([F]); 5.355
C-H: [CH2]S(=O)(=O)C1CCCCC1C(F)(F)F + hydrogen atom ([H]); 4.448
C-H: CS(=O)(=O)[C]1CCCCC1C(F)(F)F + hydrogen atom ([H]); 4.064
C-H: CS(=O)(=O)C1[CH]CCCC1C(F)(F)F + hydrogen atom ([H]); 4.184
C-H: CS(=O)(=O)C1CC[CH]CC1C(F)(F)F + hydrogen atom ([H]); 4.241
C-H: CS(=O)(=O)C1CCC[CH]C1C(F)(F)F + hydrogen atom ([H]); 4.321
C-H: CS(=O)(=O)C1CCCC[C]1C(F)(F)F + hydrogen atom ([H]); 4.051

**C#Cc1ccnc(Br)c1**

C-C: [C]#C + Brc1c[c]ccn1; 6.003
C-Br: C#Cc1c[c]ncc1 + bromine atom ([Br]); 3.359
C-H: [C]#Cc1ccnc(Br)c1 + hydrogen atom ([H]); 5.814
C-H: C#Cc1[c]cnc(Br)c1 + hydrogen atom ([H]); 5.005
C-H: C#Cc1c[c]nc(Br)c1 + hydrogen atom ([H]); 4.713
C-H: C#Cc1[c]c(Br)ncc1 + hydrogen atom ([H]); 5.010

**NC(=O)CC(=O)Nc1ccccc1**

C-N: amino radical ([NH2]) + O=[C]CC(=O)Nc1ccccc1; 4.419
C-C: N[C]=O + [CH2]C(=O)Nc1ccccc1; 3.729
C-C: [CH2]C(N)=O + O=[C]Nc1ccccc1; 3.758
C-N: NC(=O)C[C]=O + [NH]c1ccccc1; 3.760
C-N: [NH]C(=O)CC(N)=O + phenyl radical ([c]1ccccc1); 4.888
N-H: [NH]C(=O)CC(=O)Nc1ccccc1 + hydrogen atom ([H]); 4.965
C-H: NC(=O)[CH]C(=O)Nc1ccccc1 + hydrogen atom ([H]); 4.004
N-H: NC(=O)CC(=O)[N]c1ccccc1 + hydrogen atom ([H]); 4.249
C-H: NC(=O)CC(=O)Nc1[c]cccc1 + hydrogen atom ([H]); 4.922
C-H: NC(=O)CC(=O)Nc1c[c]ccc1 + hydrogen atom ([H]); 4.878
C-H: NC(=O)CC(=O)Nc1cc[c]cc1 + hydrogen atom ([H]); 4.914

**O=C(O)c1ccc2cc[nH]c2c1**

C-O: O=[C]c1ccc2cc[nH]c2c1 + hydroxyl radical ([OH]); 4.730
C-C: O=[C]O + [c]1ccc2cc[nH]c2c1; 4.703
O-H: [O]C(=O)c1ccc2cc[nH]c2c1 + hydrogen atom ([H]); 4.722
C-H: O=C(O)c1[c]cc2cc[nH]c2c1 + hydrogen atom ([H]); 4.949
C-H: O=C(O)c1c[c]c2cc[nH]c2c1 + hydrogen atom ([H]); 4.917
C-H: O=C(O)c1ccc2[c]c[nH]c2c1 + hydrogen atom ([H]); 5.208
C-H: O=C(O)c1ccc2c[c][nH]c2c1 + hydrogen atom ([H]); 5.169
N-H: O=C(O)c1ccc2c(c1)[N]C=C2 + hydrogen atom ([H]); 4.075
C-H: O=C(O)c1[c]c2[nH]ccc2cc1 + hydrogen atom ([H]); 4.973

**CC(=O)c1ccc(S(C)(=O)=O)cn1**

C-C: methyl radical ([CH3]) + CS(=O)(=O)c1ccc([C]=O)nc1; 3.880
C-C: acetyl radical (C[C]=O) + CS(=O)(=O)c1cc[c]nc1; 4.062
C-S: CC(=O)c1cc[c]cn1 + C[S](=O)=O; 3.527
C-S: CC(=O)c1ccc([S](=O)=O)cn1 + methyl radical ([CH3]); 3.136
C-H: [CH2]C(=O)c1ccc(S(C)(=O)=O)cn1 + hydrogen atom ([H]); 4.139
C-H: CC(=O)c1[c]cc(S(C)(=O)=O)cn1 + hydrogen atom ([H]); 5.012
C-H: CC(=O)c1c[c]c(S(C)(=O)=O)cn1 + hydrogen atom ([H]); 4.929
C-H: [CH2]S(=O)(=O)c1ccc(C(C)=O)nc1 + hydrogen atom ([H]); 4.526
C-H: CC(=O)c1ccc(S(C)(=O)=O)[c]n1 + hydrogen atom ([H]); 4.719